Geometry (calculated, gas phase, Å, at the energy minimum)

40
C12H22FN5
C -3.33 -0.09 1.68
C 2.57 0.49 -2.97
N 0.25 -2.37 0.21
F 0.92 -4.49 0.04
H -0.32 1.56 -1.41
H 3.53 0.07 -2.64
C -1.71 1.63 2.53
H -0.08 0.85 0.48
H 2.45 0.02 -4.95
H -3.55 -1.15 1.60
H -2.30 -1.53 3.78
C 1.35 -0.80 -1.20
C 1.62 0.59 -1.76
C 1.06 -3.24 -0.36
H -4.15 0.39 2.22
H -2.49 2.13 3.10
H -2.95 0.00 4.38
N 2.12 -1.78 -1.68
H 1.77 1.53 0.22
H -1.68 2.10 1.54
C -2.12 -0.45 3.83
H 2.13 -1.23 -3.96
H -0.21 0.65 -2.93
N 1.99 -0.23 -4.09
H 2.53 2.43 -1.09
C 0.39 -1.12 -0.20
C -2.01 0.13 2.43
C 2.35 1.43 -0.70
H -3.30 0.34 0.68
H 0.61 2.20 -2.76
H -0.76 1.79 3.02
H -1.20 -0.28 4.38
H -1.03 -1.55 1.80
N -0.87 -0.55 1.80
C 0.34 1.28 -2.23
H -1.42 -0.04 -0.22
H 2.76 1.52 -3.29
N 1.99 -3.04 -1.26
H 3.31 0.98 -0.45
C -0.55 -0.13 0.45
SMILES: CC(C)(C)NCc1nc(F)nnc1C(C)(C)CN